## Geometry and vibrations (calculated, isolated molecules, Å, at the energy minimum)

### CC(=O)[C@]1(C)CCCC[C@@H]1NS(=O)(=O)c1nnccc1CCO, C15H23N3O4S

Frequencies (harmonic, cm-1): 15, 24, 34, 50, 75, 82, 95, 115, 122, 131, 143, 161, 192, 198, 210, 237, 241, 256, 289, 297, 317, 323, 327, 337, 344, 370, 375, 406, 418, 450, 464, 484, 487, 513, 548, 570, 576, 599, 618, 626, 633, 686, 729, 794, 799, 807, 860, 866, 872, 884, 908, 931, 948, 982, 987, 996, 1010, 1020, 1024, 1049, 1053, 1055, 1078, 1089, 1104, 1115, 1128, 1143, 1151, 1162, 1176, 1178, 1194, 1199, 1205, 1228, 1266, 1268, 1298, 1310, 1311, 1317, 1343, 1353, 1369, 1374, 1382, 1385, 1388, 1389, 1399, 1409, 1415, 1421, 1451, 1462, 1469, 1484, 1493, 1494, 1500, 1504, 1505, 1508, 1517, 1518, 1587, 1618, 1748, 3015, 3022, 3026, 3042, 3050, 3053, 3053, 3064, 3067, 3078, 3079, 3087, 3103, 3120, 3125, 3126, 3129, 3130, 3165, 3185, 3202, 3596, 3837
Zero-point energy: 1004 kJ/mol
Entropy at 298.15 K (vibrations below 60 cm^-1 counted as 60): 661.1 J/(mol K)
Rotational constants (GHz): 0.458, 0.150, 0.125

46
CC(=O)[C@]1(C)CCCC[C@@H]1NS(=O)(=O)c1nnccc1CCO C15H23N3O4S
H 1.5719 -3.5188 1.1922
C 0.2304 -3.4631 -1.1608
H 0.0733 -2.6265 1.4719
C -1.6867 3.1151 1.4222
H 1.6159 -1.7835 1.5380
C 3.2232 -3.3013 -1.1719
C -2.6102 3.9466 0.8211
H -0.7234 -3.6209 -0.6477
C -0.0321 -3.2192 -2.6420
O 1.0621 1.6722 1.8055
H -2.1172 3.6671 3.4300
C -1.1597 2.1292 0.5673
H -0.5289 -4.0872 -3.0771
S 0.0086 0.9217 1.1933
C 0.9285 -2.2777 -0.4759
N -1.5051 1.9603 -0.6981
H -1.0361 -1.7699 -3.8942
H -3.0842 4.7420 1.3803
H 0.6572 4.0578 2.2368
H -1.8613 -2.1256 -2.3879
H 0.9169 -3.0993 -3.1745
H 0.8145 -4.3720 -1.0081
N -2.4032 2.7703 -1.2608
H 0.7241 -0.5270 -2.6844
C 0.0593 -1.0220 -0.7018
N 0.6347 0.1485 -0.0444
H -0.8515 0.1248 -2.2520
H 2.9090 -3.8749 -2.0449
H -0.4942 5.3169 2.7021
C -0.1264 4.3210 2.9474
C 1.0648 -2.5693 1.0240
C 2.3403 -2.0847 -1.0337
H -0.9444 2.3631 3.2829
H 4.2492 -2.9764 -1.3125
O 0.3818 4.3968 4.2638
H 1.4945 0.5184 -0.4211
C -2.9319 3.7357 -0.5177
C -0.8751 -1.9648 -2.8338
O 2.7662 -0.9891 -1.3437
O -0.7856 0.0140 1.9616
C -1.2691 3.3061 2.8481
H 3.1499 -3.9574 -0.3072
H -0.8916 -1.2120 -0.1983
H -3.6522 4.3602 -1.0274
H 0.9106 3.6104 4.4135
C -0.2165 -0.7555 -2.1800

### O=[N+]([O-])Nc1ccc(O)o1, C4H4N2O4

Frequencies (harmonic, cm-1): 64, 80, 91, 202, 254, 339, 370, 438, 504, 555, 608, 678, 682, 751, 776, 782, 852, 879, 968, 990, 1004, 1031, 1182, 1227, 1279, 1316, 1358, 1415, 1449, 1655, 1684, 1703, 3272, 3291, 3577, 3832
Zero-point energy: 246 kJ/mol
Entropy at 298.15 K (vibrations below 60 cm^-1 counted as 60): 389.1 J/(mol K)
Rotational constants (GHz): 3.397, 0.806, 0.741

14
O=[N+]([O-])Nc1ccc(O)o1 C4H4N2O4
C -0.3823 -0.9652 -1.0305
H 0.9382 -0.6658 -2.8427
O 1.7423 1.7970 -1.6121
C 0.9112 0.8150 -1.2544
O -1.1520 -0.3059 3.4173
O 0.4937 -1.1529 2.2715
C -0.5351 -0.1645 0.0466
H -0.8820 -1.9054 -1.1788
N -0.5743 -0.6009 2.3904
O 0.2691 0.9572 -0.0791
C 0.5643 -0.3282 -1.8950
H -1.9603 0.4179 1.4341
H 1.8509 2.3964 -0.8684
N -1.2838 -0.2949 1.2011

### Nc1nccc2c1CS[C@H](C(=O)NCCO)C2, C11H15N3O2S

Frequencies (harmonic, cm-1): 23, 40, 50, 82, 94, 122, 163, 187, 207, 250, 277, 312, 334, 362, 368, 373, 419, 450, 473, 494, 499, 542, 566, 570, 576, 601, 636, 682, 697, 723, 741, 797, 810, 816, 833, 867, 893, 904, 975, 978, 985, 1003, 1029, 1076, 1109, 1112, 1136, 1142, 1168, 1198, 1206, 1226, 1256, 1264, 1281, 1284, 1295, 1302, 1321, 1344, 1366, 1382, 1401, 1476, 1477, 1480, 1487, 1498, 1512, 1514, 1579, 1621, 1645, 1655, 1705, 2990, 3054, 3057, 3060, 3076, 3091, 3118, 3126, 3131, 3180, 3208, 3572, 3584, 3674, 3685
Zero-point energy: 687 kJ/mol
Entropy at 298.15 K (vibrations below 60 cm^-1 counted as 60): 525.2 J/(mol K)
Rotational constants (GHz): 0.546, 0.419, 0.320

32
Nc1nccc2c1CS[C@H](C(=O)NCCO)C2 C11H15N3O2S
O -0.3873 -2.9195 1.8540
C 0.7173 -2.0758 2.0878
H 3.5918 0.7810 -2.0260
H 2.7787 2.1207 -1.4256
C 0.0749 2.4422 -1.2803
H 0.9639 3.0670 -1.2873
C -1.8140 1.2883 0.4459
H 1.2405 -0.3808 3.3028
O -2.1655 -0.7748 1.5627
H -0.3767 -1.0280 3.6059
H -2.3988 1.4065 -1.6269
C 0.3525 -0.7958 2.8290
H 1.2190 -1.8088 1.1496
N 1.8477 -0.8176 -2.0480
C 0.8113 -1.6539 -1.9443
H 0.3702 1.0527 1.7323
H -1.1565 -2.3548 1.6922
N 2.7323 1.3055 -2.0110
C -2.0133 0.6496 -0.9418
H -2.7703 1.6610 0.8105
C -0.6989 0.1036 -1.4118
H 1.0344 -2.6996 -2.1108
C 1.6301 0.4814 -1.8404
H 1.4230 -2.6420 2.6969
S -0.6894 2.7183 0.3614
C -1.3929 0.1670 1.3975
C 0.3618 0.9967 -1.5262
H -1.2696 -1.9762 -1.5099
H -0.6039 2.8375 -2.0359
H -2.7513 -0.1439 -0.8478
N -0.1862 0.2460 1.9660
C -0.4746 -1.2534 -1.6210